Bond dissociation enthalpies, calculated (gas phase, 298.15 K, ±0.5 kcal/mol):

CC(=O)C1CN(C(=O)O)CCO1:

bond	radicals formed	bond dissociation enthalpy (kcal/mol)
C-C	C[C]=O + O=C(O)N1C[CH]OCC1	80.9
C-H	CC(=O)[C]1CN(C(=O)O)CCO1 + [H]	85.5
C-C	[CH3] + O=[C]C1CN(C(=O)O)CCO1	87.0
C-H	CC(=O)C1[CH]N(C(=O)O)CCO1 + [H]	94.5
C-H	CC(=O)C1CN(C(=O)O)[CH]CO1 + [H]	95.0
C-H	[CH2]C(=O)C1CN(C(=O)O)CCO1 + [H]	95.6
C-N	CC(=O)C1C[N]CCO1 + O=[C]O	96.6
C-H	CC(=O)C1CN(C(=O)O)C[CH]O1 + [H]	98.3
C-O	CC(=O)C1CN([C]=O)CCO1 + [OH]	108.3
O-H	CC(=O)C1CN(C([O])=O)CCO1 + [H]	108.8

CC(=O)NC1CCOC1=O:

bond	radicals formed	bond dissociation enthalpy (kcal/mol)
C-H	CC(=O)N[C]1CCOC1=O + [H]	84.8
C-C	[CH3] + O=[C]NC1CCOC1=O	89.8
C-N	CC([NH])=O + O=C1[CH]CCO1	91.9
C-N	C[C]=O + [NH]C1CCOC1=O	97.3
C-H	CC(=O)NC1C[CH]OC1=O + [H]	98.2
C-H	[CH2]C(=O)NC1CCOC1=O + [H]	98.4
C-H	CC(=O)NC1[CH]COC1=O + [H]	101.5
N-H	CC(=O)[N]C1CCOC1=O + [H]	108.2